Bond strengths, computed (isolated molecules, 298.15 K, ±0.02 eV)

CC(=O)C1CCN(C=O)CC1:

bond	radicals formed	bond dissociation enthalpy (eV)
C-H	CC(=O)C1[CH]CN(C=O)CC1 + hydrogen atom ([H])	4.320
C-H	[CH2]C(=O)C1CCN(C=O)CC1 + hydrogen atom ([H])	4.155
C-N	CC(=O)C1CC[N]CC1 + formyl radical ([CH]=O)	4.104
C-H	CC(=O)C1C[CH]N(C=O)CC1 + hydrogen atom ([H])	4.100
C-H	CC(=O)C1CCN([C]=O)CC1 + hydrogen atom ([H])	4.072
C-H	CC(=O)[C]1CCN(C=O)CC1 + hydrogen atom ([H])	3.838
C-C	methyl radical ([CH3]) + O=[C]C1CCN(C=O)CC1	3.640
C-C	acetyl radical (C[C]=O) + O=CN1CC[CH]CC1	3.534

Sc1cnco1:

bond	radicals formed	bond dissociation enthalpy (eV)
C-H	Sc1[c]nco1 + hydrogen atom ([H])	5.189
C-H	Sc1cn[c]o1 + hydrogen atom ([H])	5.128
C-S	sulfanyl radical ([SH]) + [c]1cnco1	4.154
S-H	[S]c1cnco1 + hydrogen atom ([H])	3.231

COCC1CC(=O)NC1=O:

bond	radicals formed	bond dissociation enthalpy (eV)
N-H	COCC1CC(=O)[N]C1=O + hydrogen atom ([H])	5.328
C-H	[CH2]OCC1CC(=O)NC1=O + hydrogen atom ([H])	4.207
C-H	COCC1[CH]C(=O)NC1=O + hydrogen atom ([H])	4.164
C-H	CO[CH]C1CC(=O)NC1=O + hydrogen atom ([H])	4.156
C-H	COC[C]1CC(=O)NC1=O + hydrogen atom ([H])	4.040
C-O	methoxy radical (C[O]) + [CH2]C1CC(=O)NC1=O	3.789
C-O	methyl radical ([CH3]) + [O]CC1CC(=O)NC1=O	3.685
C-C	[CH2]OC + O=C1[CH]CC(=O)N1	3.570

CC(=O)Nc1cccnc1CN:

bond	radicals formed	bond dissociation enthalpy (eV)
C-N	CC([NH])=O + NCc1[c]cccn1	4.918
C-H	CC(=O)Nc1c[c]cnc1CN + hydrogen atom ([H])	4.902
C-H	CC(=O)Nc1[c]ccnc1CN + hydrogen atom ([H])	4.893
C-H	CC(=O)Nc1cc[c]nc1CN + hydrogen atom ([H])	4.692
N-H	CC(=O)Nc1cccnc1C[NH] + hydrogen atom ([H])	4.403
N-H	CC(=O)[N]c1cccnc1CN + hydrogen atom ([H])	4.337
C-H	[CH2]C(=O)Nc1cccnc1CN + hydrogen atom ([H])	4.240
C-C	CC(=O)Nc1[c]nccc1 + [CH2]N	4.088
C-C	methyl radical ([CH3]) + NCc1ncccc1N[C]=O	3.829
C-N	acetyl radical (C[C]=O) + [NH]c1cccnc1CN	3.745
C-H	CC(=O)Nc1cccnc1[CH]N + hydrogen atom ([H])	3.541
C-N	[CH2]c1ncccc1NC(C)=O + amino radical ([NH2])	3.412

CCCS(=O)(=O)NCC(C)C:

bond	radicals formed	bond dissociation enthalpy (eV)
C-H	[CH2]CCS(=O)(=O)NCC(C)C + hydrogen atom ([H])	4.412
C-H	[CH2]C(C)CNS(=O)(=O)CCC + hydrogen atom ([H])	4.404
C-H	CC[CH]S(=O)(=O)NCC(C)C + hydrogen atom ([H])	4.347
N-H	CCCS(=O)(=O)[N]CC(C)C + hydrogen atom ([H])	4.339
C-H	C[CH]CS(=O)(=O)NCC(C)C + hydrogen atom ([H])	4.277
C-H	CCCS(=O)(=O)NC[C](C)C + hydrogen atom ([H])	4.233
C-H	CCCS(=O)(=O)N[CH]C(C)C + hydrogen atom ([H])	4.138
C-C	ethyl radical ([CH2]C) + [CH2]S(=O)(=O)NCC(C)C	3.978
C-C	methyl radical ([CH3]) + [CH2]CS(=O)(=O)NCC(C)C	3.874
C-N	CCCS([NH])(=O)=O + [CH2]C(C)C	3.860
C-C	C[CH]CNS(=O)(=O)CCC + methyl radical ([CH3])	3.856
C-C	[CH2]NS(=O)(=O)CCC + isopropyl radical (C[CH]C)	3.642
N-S	CCC[S](=O)=O + CC(C)C[NH]	3.228
C-S	[CH2]CC + CC(C)CN[S](=O)=O	3.224

CP(C)(=O)CC1CCC1:

bond	radicals formed	bond dissociation enthalpy (eV)
C-H	[CH2]P(C)(=O)CC1CCC1 + hydrogen atom ([H])	4.465
C-H	CP(C)(=O)CC1[CH]CC1 + hydrogen atom ([H])	4.363
C-H	CP(C)(=O)CC1C[CH]C1 + hydrogen atom ([H])	4.352
C-H	CP(C)(=O)[CH]C1CCC1 + hydrogen atom ([H])	4.235
C-H	CP(C)(=O)C[C]1CCC1 + hydrogen atom ([H])	4.204
C-C	[CH2]P(C)(C)=O + [CH]1CCC1	3.934
C-P	methyl radical ([CH3]) + C[P](=O)CC1CCC1	3.737
C-P	C[P](C)=O + [CH2]C1CCC1	3.657

C=Cc1cccc(C(=O)OCBr)c1:

bond	radicals formed	bond dissociation enthalpy (eV)
C-C	vinyl radical ([CH]=C) + O=C(OCBr)c1c[c]ccc1	5.041
C-H	C=Cc1cc[c]c(C(=O)OCBr)c1 + hydrogen atom ([H])	4.998
C-H	C=Cc1[c]c(C(=O)OCBr)ccc1 + hydrogen atom ([H])	4.908
C-H	C=Cc1c[c]cc(C(=O)OCBr)c1 + hydrogen atom ([H])	4.906
C-H	C=Cc1[c]ccc(C(=O)OCBr)c1 + hydrogen atom ([H])	4.905
C-H	[CH]=Cc1cccc(C(=O)OCBr)c1 + hydrogen atom ([H])	4.823
C-C	C=Cc1c[c]ccc1 + O=[C]OCBr	4.717
C-H	C=[C]c1cccc(C(=O)OCBr)c1 + hydrogen atom ([H])	4.493
C-H	C=Cc1cccc(C(=O)O[CH]Br)c1 + hydrogen atom ([H])	4.297
C-O	C=Cc1cccc([C]=O)c1 + [O]CBr	4.197
C-O	C=Cc1cccc(C([O])=O)c1 + [CH2]Br	3.754
C-Br	[CH2]OC(=O)c1cccc(C=C)c1 + bromine atom ([Br])	2.937

C#CCP(=O)(O)O:

bond	radicals formed	bond dissociation enthalpy (eV)
C-H	[C]#CCP(=O)(O)O + hydrogen atom ([H])	5.802
C-C	[C]#C + [CH2]P(=O)(O)O	5.362
O-P	C#CC[P](=O)O + hydroxyl radical ([OH])	5.264
O-H	C#CCP([O])(=O)O + hydrogen atom ([H])	5.014
C-H	C#C[CH]P(=O)(O)O + hydrogen atom ([H])	3.916
C-P	C#C[CH2] + O=[P](O)O	3.445